Computed conformers of C=C[C@H](CF)O/C=C\CCO (gas phase, atoms numbered as in the SMILES, hydrogens last, machine-learned potential, ±0.004 eV)

conformer: shape, relative energy (eV)
1: C1-C2-C3-C4 124°; C2-C3-C4-F5 171°; C2-C3-O6-C7 -149°; C3-O6-C7-C8 -177°; C7-C8-C9-C10 -95°, 0.000
2: C1-C2-C3-C4 -120°; C2-C3-C4-F5 -53°; C2-C3-O6-C7 -66°; C3-O6-C7-C8 176°; C7-C8-C9-C10 84°, 0.052
3: C1-C2-C3-C4 130°; C2-C3-C4-F5 64°; C2-C3-O6-C7 -155°; C3-O6-C7-C8 -149°; C7-C8-C9-C10 9°, 0.072
4: C1-C2-C3-C4 -117°; C2-C3-C4-F5 174°; C2-C3-O6-C7 -73°; C3-O6-C7-C8 -165°; C7-C8-C9-C10 -92°, 0.075
5: C1-C2-C3-C4 -111°; C2-C3-C4-F5 69°; C2-C3-O6-C7 -159°; C3-O6-C7-C8 -160°; C7-C8-C9-C10 -82°, 0.081